Computed proton affinities of COc1cc(C(C)=O)cc(S(C)(=O)=O)c1 (gas phase, 298.15 K, from a machine-learned potential, ±0.03 eV)

ion formed	atom	proton affinity (eV)
COc1cc(C(C)=[OH+])cc(S(C)(=O)=O)c1	O	8.707
COc1cc(C(C)=O)cc(S(C)(=O)=[OH+])c1	O	8.592
C[OH+]c1cc(C(C)=O)cc(S(C)(=O)=O)c1	O	7.782